Proton affinities of C#CC1CCN(S(C)(=O)=O)C(=O)C1, calculated (isolated molecules, 298.15 K, ±0.02 eV)

ion formed: atom, proton affinity (eV)
C#CC1CCN(S(C)(=O)=O)C(=[OH+])C1: O, 9.210